## Reaction energies, calculated (isolated molecules, 298.15 K, machine-learned potential, ±0.7 kcal/mol)

reaction: type, heat of reaction (kcal/mol), Gibbs energy of reaction (kcal/mol)
C=Cc1cncc(C=C)c1 + hydrogen ([H][H]) → C=Cc1cncc(CC)c1: hydrogenation of the C=C bond, -28.5, -20.3
C=Cc1cncc(C=C)c1 + bromine (BrBr) → C=Cc1cncc(C(Br)CBr)c1: addition of bromine to the C=C bond, -26.1, -14.8
C=Cc1cncc(C=C)c1 + nitric acid (O[N+](=O)[O-]) → C=Cc1cncc(C=C)c1[N+](=O)[O-] + water (O): nitration of the aromatic ring with nitric acid, -23.4, -21.7
C=Cc1cncc(C=C)c1 + water (O) → C=Cc1cncc(C(C)O)c1: addition of water to the C=C bond, -9.9, 1.0
C=Cc1cncc(C=C)c1 + hydrogen bromide (Br) → C=Cc1cncc(C(C)Br)c1: addition of hydrogen bromide to the C=C bond, -16.3, -5.7
C=Cc1cncc(C=C)c1 + methane (C) → ethylene (C=C) + C=Cc1cncc(C)c1: exchange of groups with methane, 6.7, 4.9
C=Cc1cncc(C=C)c1 + water (O) → C=Cc1cncc(CCO)c1: addition of water to the C=C bond, -7.5, 3.4
C=Cc1cncc(C=C)c1 + 1,3-butadiene (C=CC=C) → C=Cc1cncc(C2CC=CCC2)c1: Diels-Alder reaction with 1,3-butadiene, -37.9, -23.3
FC(F)(F)Oc1ccc(C(F)(F)F)cc1 + nitric acid (O[N+](=O)[O-]) → O=[N+]([O-])c1cc(C(F)(F)F)ccc1OC(F)(F)F + water (O): nitration of the aromatic ring with nitric acid, -20.8, -19.5
FC(F)(F)Oc1ccc(C(F)(F)F)cc1 + methane (C) → Cc1ccc(OC(F)(F)F)cc1 + fluoroform (FC(F)F): exchange of groups with methane, 4.8, 2.3
FC(F)(F)Oc1ccc(C(F)(F)F)cc1 + nitric acid (O[N+](=O)[O-]) → O=[N+]([O-])c1cc(OC(F)(F)F)ccc1C(F)(F)F + water (O): nitration of the aromatic ring with nitric acid, -20.4, -18.6
FC(F)(F)Oc1ccc(C(F)(F)F)cc1 + chlorine (ClCl) → FC(F)(F)Oc1ccc(C(F)(F)F)c(Cl)c1 + hydrogen chloride (Cl): chlorination of the aromatic ring, -25.4, -24.6
FC(F)(F)Oc1ccc(C(F)(F)F)cc1 + chlorine (ClCl) → FC(F)(F)Oc1ccc(C(F)(F)F)cc1Cl + hydrogen chloride (Cl): chlorination of the aromatic ring, -26.0, -25.4
COc1cccc(S(=O)(=O)NCC#N)c1 + chlorine (ClCl) → N#CCNS(=O)(=O)c1cccc(OCCl)c1 + hydrogen chloride (Cl): chlorination of a saturated carbon, -28.0, -27.5
COc1cccc(S(=O)(=O)NCC#N)c1 + methane (C) → acetonitrile (CC#N) + CNS(=O)(=O)c1cccc(OC)c1: exchange of groups with methane, -1.6, -3.4
COc1cccc(S(=O)(=O)NCC#N)c1 + chlorine (ClCl) → COc1cc(S(=O)(=O)NCC#N)ccc1Cl + hydrogen chloride (Cl): chlorination of the aromatic ring, -26.7, -26.1
COc1cccc(S(=O)(=O)NCC#N)c1 + chlorine (ClCl) → COc1cccc(S(=O)(=O)NC(Cl)C#N)c1 + hydrogen chloride (Cl): chlorination of a saturated carbon, -22.8, -22.0
COc1cccc(S(=O)(=O)NCC#N)c1 + water (O) → COc1cccc(S(=O)(=O)NCC(N)=O)c1: addition of water to the C≡N bond, -22.7, -11.0
COc1cccc(S(=O)(=O)NCC#N)c1 + nitric acid (O[N+](=O)[O-]) → COc1cc([N+](=O)[O-])cc(S(=O)(=O)NCC#N)c1 + water (O): nitration of the aromatic ring with nitric acid, -27.8, -26.2
COc1cccc(S(=O)(=O)NCC#N)c1 + nitric acid (O[N+](=O)[O-]) → COc1ccc([N+](=O)[O-])c(S(=O)(=O)NCC#N)c1 + water (O): nitration of the aromatic ring with nitric acid, -26.3, -24.3
COc1cccc(S(=O)(=O)NCC#N)c1 + chlorine (ClCl) → COc1cccc(S(=O)(=O)NCC#N)c1Cl + hydrogen chloride (Cl): chlorination of the aromatic ring, -25.3, -24.3
CC(C)(C)C1CCCC1=O + methylamine (CN) → CN=C1CCCC1C(C)(C)C + water (O): imine formation with methylamine, -0.1, 1.0
CC(C)(C)C1CCCC1=O + hydrogen cyanide (C#N) → CC(C)(C)C1CCCC1(O)C#N: addition of hydrogen cyanide to the carbonyl group, -7.0, 4.1
CC(C)(C)C1CCCC1=O + hydroxylamine (NO) → CC(C)(C)C1CCCC1=NO + water (O): oxime formation, -9.8, -8.3
CC(C)(C)C1CCCC1=O + water (O) → CC(C)(C)C1CCCC1(O)O: hydration of the carbonyl group, -0.4, 11.5
CC(C)(C)C1CCCC1=O + chlorine (ClCl) → CC(C)(C)C1CCC(Cl)C1=O + hydrogen chloride (Cl): chlorination of a saturated carbon, -28.1, -27.3
CC(C)(C)C1CCCC1=O + hydrogen ([H][H]) → CC(C)(C)C1CCCC1O: hydrogenation of the C=O bond, -11.5, -2.7
CC(C)(C)C1CCCC1=O + methane (C) → isobutane (CC(C)C) + CC1CCCC1=O: exchange of groups with methane, 3.5, 1.2
CC(C)(C)C1CCCC1=O + chlorine (ClCl) → CC(C)(CCl)C1CCCC1=O + hydrogen chloride (Cl): chlorination of a saturated carbon, -29.6, -29.0
N#CCNC(N)=O + methane (C) → acetonitrile (CC#N) + CNC(N)=O: exchange of groups with methane, -0.7, -2.1
N#CCNC(N)=O + methane (C) → hydrogen cyanide (C#N) + CCNC(N)=O: exchange of groups with methane, 5.2, 5.0
N#CCNC(N)=O + water (O) → ammonia (N) + N#CCNC(=O)O: hydrolysis of the C(=O)-N bond, -0.3, -0.3
N#CCNC(N)=O + water (O) → N#CCN + NC(=O)O: hydrolysis of the C(=O)-N bond, 1.2, -0.1
N#CCNC(N)=O + water (O) → NC(=O)CNC(N)=O: addition of water to the C≡N bond, -22.9, -11.0
N#CCNC(N)=O + chlorine (ClCl) → N#CC(Cl)NC(N)=O + hydrogen chloride (Cl): chlorination of a saturated carbon, -26.1, -25.5
CSc1cc(O)n[nH]1 + hydrogen peroxide (OO) → CS(=O)c1cc(O)n[nH]1 + water (O): oxidation of the sulfur atom with hydrogen peroxide, -50.1, -48.4
CSc1cc(O)n[nH]1 + chlorine (ClCl) → CSc1[nH]nc(O)c1Cl + hydrogen chloride (Cl): chlorination of the aromatic ring, -26.4, -26.0
CSc1cc(O)n[nH]1 + chlorine (ClCl) → Oc1cc(SCCl)[nH]n1 + hydrogen chloride (Cl): chlorination of a saturated carbon, -28.0, -27.2
CSc1cc(O)n[nH]1 + nitric acid (O[N+](=O)[O-]) → CSc1[nH]nc(O)c1[N+](=O)[O-] + water (O): nitration of the aromatic ring with nitric acid, -30.3, -28.0
CC(C)C1CCCC(CO)C1 → C=C1CCCC(C(C)C)C1 + water (O): loss of water, 6.5, -4.5
CC(C)C1CCCC(CO)C1 + chlorine (ClCl) → CC(C)C1(Cl)CCCC(CO)C1 + hydrogen chloride (Cl): chlorination of a saturated carbon, -34.0, -32.8
CC(C)C1CCCC(CO)C1 + chlorine (ClCl) → CC(C)C1CCCC(Cl)(CO)C1 + hydrogen chloride (Cl): chlorination of a saturated carbon, -35.5, -34.1
CC(C)C1CCCC(CO)C1 → CC(C)C1CCCC(C=O)C1 + hydrogen ([H][H]): loss of hydrogen from the alcohol, 16.7, 8.0
CC(C)C1CCCC(CO)C1 + methane (C) → CC1CCCC(CO)C1 + propane (CCC): exchange of groups with methane, 2.5, 0.7
COC(=O)c1cccc(C=CCBr)c1 + hydrogen ([H][H]) → COC(=O)c1cccc(CCCBr)c1: hydrogenation of the C=C bond, -27.8, -18.4
COC(=O)c1cccc(C=CCBr)c1 + ammonia (N) → COC(=O)c1cccc(C=CCN)c1 + hydrogen bromide (Br): exchange of bromine for amino, 5.4, 5.6
COC(=O)c1cccc(C=CCBr)c1 + nitric acid (O[N+](=O)[O-]) → COC(=O)c1cccc(C=CCBr)c1[N+](=O)[O-] + water (O): nitration of the aromatic ring with nitric acid, -22.1, -20.5
COC(=O)c1cccc(C=CCBr)c1 + water (O) → COC(=O)c1cccc(C(O)CCBr)c1: addition of water to the C=C bond, -8.8, 2.9
COC(=O)c1cccc(C=CCBr)c1 + chlorine (ClCl) → COC(=O)c1cc(C=CCBr)ccc1Cl + hydrogen chloride (Cl): chlorination of the aromatic ring, -24.0, -23.5
COC(=O)c1cccc(C=CCBr)c1 + methane (C) → bromomethane (CBr) + CC=Cc1cccc(C(=O)OC)c1: exchange of groups with methane, 3.5, 1.7
COC(=O)c1cccc(C=CCBr)c1 + 1,3-butadiene (C=CC=C) → COC(=O)c1cccc(C2CC=CCC2CBr)c1: Diels-Alder reaction with 1,3-butadiene, -38.6, -22.8
COC(=O)c1cccc(C=CCBr)c1 + hydrogen bromide (Br) → COC(=O)c1cccc(CC(Br)CBr)c1: addition of hydrogen bromide to the C=C bond, -15.6, -3.8